Enthalpies of isomers (calculated, gas phase, 298.15 K)

C15H18O2 (±0.3 kcal/mol)

isomer	enthalpy above the lowest of these (kcal/mol)
Cc1ccc(CC(=O)/C=C(\O)C2CCC2)cc1	0.0
Cc1ccc(CC(=O)/C=C(/O)C2CCC2)cc1	11.4

C6H5N3O3 (±0.5 kcal/mol)

isomer	enthalpy above the lowest of these (kcal/mol)
NC(=O)c1cc([N+](=O)[O-])ccn1	0.0
NC(=O)c1ccc([N+](=O)[O-])nc1	4.6

C8H5F3O (±0.5 kcal/mol)

isomer	enthalpy above the lowest of these (kcal/mol)
O=Cc1cccc(C(F)(F)F)c1	0.0
O=Cc1ccc(C(F)(F)F)cc1	0.2
O=Cc1ccccc1C(F)(F)F	2.7
FC(F)(F)CC#Cc1ccco1	48.0
FC(F)(F)C=C=Cc1ccco1	48.7
C#CCc1ccc(C(F)(F)F)o1	53.3
FC(F)(F)C#CCc1ccco1	57.7

C8H14O3 (±0.2 kcal/mol)

isomer	enthalpy above the lowest of these (kcal/mol)
CO[C@H]1CCC(=O)[C@H](CO)C1	0.0
CO[C@H]1CCC(=O)[C@@H](CO)C1	1.0